**Computed vibrations of CS[C@@H]1CCN(F)C(=O)C1, C6H10FNOS (gas phase, harmonic)**

Harmonic vibrations (cm^-1): 36, 83, 95, 171, 217, 235, 284, 321, 334, 369, 436, 478, 551, 594, 672, 712, 746, 773, 891, 907, 957, 977, 985, 994, 1064, 1078, 1119, 1147, 1177, 1214, 1242, 1301, 1313, 1324, 1356, 1372, 1383, 1422, 1468, 1481, 1488, 1499, 1530, 1797, 3045, 3048, 3049, 3052, 3064, 3107, 3120, 3136, 3139, 3148
Zero-point energy: 4.370 eV
Entropy at 298.15 K (vibrations below 60 cm^-1 counted as 60): 415.8 J/(mol K)
Rotational constants (GHz): 1.796, 0.880, 0.741